# Bond strengths (computed, gas phase, 298.15 K, ±2 kJ/mol)

## O=P(O)(O)OC(S)CO

| bond | radicals formed | bond dissociation enthalpy (kJ/mol) |
| --- | --- | --- |
| O-P | O=[P](O)OC(S)CO + hydroxyl radical, [OH] | 526.9 |
| O-H | [O]P(=O)(O)OC(S)CO + hydrogen atom, [H] | 496.6 |
| O-P | O=[P](O)O + [O]C(S)CO | 466.3 |
| O-H | [O]CC(S)OP(=O)(O)O + hydrogen atom, [H] | 454.6 |
| C-O | [CH2]C(S)OP(=O)(O)O + hydroxyl radical, [OH] | 404.9 |
| C-H | O=P(O)(O)O[C](S)CO + hydrogen atom, [H] | 403.3 |
| C-H | O=P(O)(O)OC(S)[CH]O + hydrogen atom, [H] | 387.5 |
| C-O | [O]P(=O)(O)O + OC[CH]S | 379.1 |
| C-C | O=P(O)(O)O[CH]S + [CH2]O | 369.6 |
| S-H | O=P(O)(O)OC([S])CO + hydrogen atom, [H] | 369.1 |
| C-S | O=P(O)(O)O[CH]CO + sulfanyl radical, [SH] | 311.4 |

## O=P(O)(O)OCC(O)C(F)(F)F

| bond | radicals formed | bond dissociation enthalpy (kJ/mol) |
| --- | --- | --- |
| C-F | O=P(O)(O)OCC(O)[C](F)F + fluorine atom, [F] | 532.6 |
| O-P | O=[P](O)OCC(O)C(F)(F)F + hydroxyl radical, [OH] | 522.8 |
| O-H | [O]P(=O)(O)OCC(O)C(F)(F)F + hydrogen atom, [H] | 492.7 |
| O-P | O=[P](O)O + [O]CC(O)C(F)(F)F | 481.7 |
| O-H | [O]C(COP(=O)(O)O)C(F)(F)F + hydrogen atom, [H] | 467.8 |
| C-H | O=P(O)(O)O[CH]C(O)C(F)(F)F + hydrogen atom, [H] | 419.2 |
| C-O | O=P(O)(O)OC[CH]C(F)(F)F + hydroxyl radical, [OH] | 416.8 |
| C-O | [O]P(=O)(O)O + [CH2]C(O)C(F)(F)F | 400.3 |
| C-H | O=P(O)(O)OC[C](O)C(F)(F)F + hydrogen atom, [H] | 387.8 |
| C-C | O=P(O)(O)OC[CH]O + F[C](F)F | 379.7 |
| C-C | [CH2]OP(=O)(O)O + O[CH]C(F)(F)F | 376.7 |

## O=P(O)(O)OCC(O)C1CO1

| bond | radicals formed | bond dissociation enthalpy (kJ/mol) |
| --- | --- | --- |
| O-P | O=[P](O)OCC(O)C1CO1 + hydroxyl radical, [OH] | 520.4 |
| O-P | O=[P](O)O + [O]CC(O)C1CO1 | 487.5 |
| O-H | [O]P(=O)(O)OCC(O)C1CO1 + hydrogen atom, [H] | 486.7 |
| O-H | [O]C(COP(=O)(O)O)C1CO1 + hydrogen atom, [H] | 460.1 |
| C-H | O=P(O)(O)OCC(O)[C]1CO1 + hydrogen atom, [H] | 442.7 |
| C-H | O=P(O)(O)OCC(O)C1[CH]O1 + hydrogen atom, [H] | 442.3 |
| C-H | O=P(O)(O)O[CH]C(O)C1CO1 + hydrogen atom, [H] | 427.2 |
| C-O | [O]P(=O)(O)O + [CH2]C(O)C1CO1 | 408.4 |
| C-O | O=P(O)(O)OC[CH]C1CO1 + hydroxyl radical, [OH] | 400.5 |
| C-H | O=P(O)(O)OC[C](O)C1CO1 + hydrogen atom, [H] | 398.8 |
| C-C | O=P(O)(O)OC[CH]O + [CH]1CO1 | 383.2 |
| C-C | [CH2]OP(=O)(O)O + O[CH]C1CO1 | 370.8 |

## O=P(O)(O)OCC(O)OC(F)(F)F

| bond | radicals formed | bond dissociation enthalpy (kJ/mol) |
| --- | --- | --- |
| C-F | O=P(O)(O)OCC(O)O[C](F)F + fluorine atom, [F] | 536.4 |
| O-P | O=[P](O)OCC(O)OC(F)(F)F + hydroxyl radical, [OH] | 526.5 |
| O-H | [O]P(=O)(O)OCC(O)OC(F)(F)F + hydrogen atom, [H] | 496.5 |
| O-P | O=[P](O)O + [O]CC(O)OC(F)(F)F | 484.0 |
| O-H | [O]C(COP(=O)(O)O)OC(F)(F)F + hydrogen atom, [H] | 460.6 |
| C-O | O=P(O)(O)OC[CH]OC(F)(F)F + hydroxyl radical, [OH] | 436.3 |
| C-O | [O]C(O)COP(=O)(O)O + F[C](F)F | 430.5 |
| C-H | O=P(O)(O)O[CH]C(O)OC(F)(F)F + hydrogen atom, [H] | 417.5 |
| C-H | O=P(O)(O)OC[C](O)OC(F)(F)F + hydrogen atom, [H] | 406.6 |
| C-O | O=P(O)(O)OC[CH]O + [O]C(F)(F)F | 406.1 |
| C-O | [O]P(=O)(O)O + [CH2]C(O)OC(F)(F)F | 403.9 |
| C-C | [CH2]OP(=O)(O)O + O[CH]OC(F)(F)F | 393.0 |

## O=P(O)(O)OCC(O)[SiH3]

| bond | radicals formed | bond dissociation enthalpy (kJ/mol) |
| --- | --- | --- |
| O-P | O=[P](O)OCC(O)[SiH3] + hydroxyl radical, [OH] | 521.7 |
| O-H | [O]P(=O)(O)OCC(O)[SiH3] + hydrogen atom, [H] | 491.3 |
| O-P | O=[P](O)O + [O]CC(O)[SiH3] | 485.5 |
| O-H | [O]C([SiH3])COP(=O)(O)O + hydrogen atom, [H] | 421.0 |
| C-H | O=P(O)(O)O[CH]C(O)[SiH3] + hydrogen atom, [H] | 415.8 |
| C-O | [O]P(=O)(O)O + [CH2]C(O)[SiH3] | 398.4 |
| C-O | O=P(O)(O)OC[CH][SiH3] + hydroxyl radical, [OH] | 390.1 |
| Si-H | O=P(O)(O)OCC(O)[SiH2] + hydrogen atom, [H] | 387.7 |
| C-H | O=P(O)(O)OC[C](O)[SiH3] + hydrogen atom, [H] | 363.5 |
| C-C | [CH2]OP(=O)(O)O + O[CH][SiH3] | 357.5 |
| C-Si | O=P(O)(O)OC[CH]O + [SiH3] | 313.5 |

## O=P(O)(O)OCC(O)c1ccc(C(F)(F)F)cc1

| bond | radicals formed | bond dissociation enthalpy (kJ/mol) |
| --- | --- | --- |
| O-P | O=[P](O)OCC(O)c1ccc(C(F)(F)F)cc1 + hydroxyl radical, [OH] | 528.9 |
| C-F | O=P(O)(O)OCC(O)c1ccc([C](F)F)cc1 + fluorine atom, [F] | 503.3 |
| O-H | [O]P(=O)(O)OCC(O)c1ccc(C(F)(F)F)cc1 + hydrogen atom, [H] | 491.2 |
| O-P | O=[P](O)O + [O]CC(O)c1ccc(C(F)(F)F)cc1 | 481.9 |
| C-H | O=P(O)(O)OCC(O)c1c[c]c(C(F)(F)F)cc1 + hydrogen atom, [H] | 480.6 |
| C-H | O=P(O)(O)OCC(O)c1[c]cc(C(F)(F)F)cc1 + hydrogen atom, [H] | 473.8 |
| C-C | O=P(O)(O)OCC(O)c1cc[c]cc1 + F[C](F)F | 464.4 |
| O-H | [O]C(COP(=O)(O)O)c1ccc(C(F)(F)F)cc1 + hydrogen atom, [H] | 454.1 |
| C-H | O=P(O)(O)O[CH]C(O)c1ccc(C(F)(F)F)cc1 + hydrogen atom, [H] | 416.1 |
| C-O | [O]P(=O)(O)O + [CH2]C(O)c1ccc(C(F)(F)F)cc1 | 408.9 |
| C-C | O=P(O)(O)OC[CH]O + FC(F)(F)c1cc[c]cc1 | 405.3 |
| C-O | O=P(O)(O)OC[CH]c1ccc(C(F)(F)F)cc1 + hydroxyl radical, [OH] | 367.3 |
| C-H | O=P(O)(O)OC[C](O)c1ccc(C(F)(F)F)cc1 + hydrogen atom, [H] | 341.8 |
| C-C | [CH2]OP(=O)(O)O + O[CH]c1ccc(C(F)(F)F)cc1 | 328.5 |